## Effects of one substituent (computed, gas phase, 298.15 K, ±0.5 kcal/mol)

### Bond dissociation enthalpy

| substituent | molecule | product | bond dissociation enthalpy (kcal/mol) |
| --- | --- | --- | --- |
| tert-butyl | CC(C)CC(N)C(C)(C)C | CC(C)[CH]C(N)C(C)(C)C + [H] | 98.2 |
| H | CC(C)CCN | CC(C)[CH]CN + [H] | 99.4 |
| benzyl | CC(C)CC(N)Cc1ccccc1 | CC(C)[CH]C(N)Cc1ccccc1 + [H] | 99.5 |
| aminomethyl | CC(C)CC(N)CN | CC(C)[CH]C(N)CN + [H] | 99.5 |
| propargyl | C#CCC(N)CC(C)C | C#CCC(N)[CH]C(C)C + [H] | 99.6 |
| methyl | CC(C)CC(C)N | CC(C)[CH]C(C)N + [H] | 99.8 |
| carboxymethyl | CC(C)CC(N)CC(=O)O | CC(C)[CH]C(N)CC(=O)O + [H] | 100.1 |
| chloromethyl | CC(C)CC(N)CCl | CC(C)[CH]C(N)CCl + [H] | 100.4 |

| substituent | molecule | product | bond dissociation enthalpy (kcal/mol) |
| --- | --- | --- | --- |
| cyclopropyl | OCc1cc2cccc(C3CC3)c2[nH]1 | OCc1[c]c2cccc(C3CC3)c2[nH]1 + [H] | 119.6 |
| methyl | Cc1cccc2cc(CO)[nH]c12 | Cc1cccc2[c]c(CO)[nH]c12 + [H] | 119.7 |
| ethyl | CCc1cccc2cc(CO)[nH]c12 | CCc1cccc2[c]c(CO)[nH]c12 + [H] | 119.7 |
| mercapto | OCc1cc2cccc(S)c2[nH]1 | OCc1[c]c2cccc(S)c2[nH]1 + [H] | 119.7 |
| isopropyl | CC(C)c1cccc2cc(CO)[nH]c12 | CC(C)c1cccc2[c]c(CO)[nH]c12 + [H] | 119.8 |
| hydroxy | OCc1cc2cccc(O)c2[nH]1 | OCc1[c]c2cccc(O)c2[nH]1 + [H] | 119.9 |
| chloro | OCc1cc2cccc(Cl)c2[nH]1 | OCc1[c]c2cccc(Cl)c2[nH]1 + [H] | 119.9 |
| acetyl | CC(=O)c1cccc2cc(CO)[nH]c12 | CC(=O)c1cccc2[c]c(CO)[nH]c12 + [H] | 120.0 |
| methoxycarbonyl | COC(=O)c1cccc2cc(CO)[nH]c12 | COC(=O)c1cccc2[c]c(CO)[nH]c12 + [H] | 120.0 |
| fluoro | OCc1cc2cccc(F)c2[nH]1 | OCc1[c]c2cccc(F)c2[nH]1 + [H] | 120.0 |
| formyl | O=Cc1cccc2cc(CO)[nH]c12 | O=Cc1cccc2[c]c(CO)[nH]c12 + [H] | 120.1 |
| carboxy | O=C(O)c1cccc2cc(CO)[nH]c12 | O=C(O)c1cccc2[c]c(CO)[nH]c12 + [H] | 120.1 |

### Proton affinity

| substituent | molecule | product | proton affinity (kcal/mol) |
| --- | --- | --- | --- |
| nitro | NCc1ccnc([N+](=O)[O-])n1 | NCc1cc[nH+]c([N+](=O)[O-])n1 | 208.4 |
| methylsulfonyl | CS(=O)(=O)c1nccc(CN)n1 | CS(=O)(=O)c1nc(CN)cc[nH+]1 | 216.7 |
| mercapto | NCc1ccnc(S)n1 | NCc1cc[nH+]c(S)n1 | 220.0 |
| ethynyl | C#Cc1nccc(CN)n1 | C#Cc1nc(CN)cc[nH+]1 | 221.2 |
| hydroxy | NCc1ccnc(O)n1 | NCc1cc[nH+]c(O)n1 | 221.7 |
| methylthio | CSc1nccc(CN)n1 | CSc1nc(CN)cc[nH+]1 | 224.8 |
| vinyl | C=Cc1nccc(CN)n1 | C=Cc1nc(CN)cc[nH+]1 | 224.9 |
| phenyl | NCc1ccnc(-c2ccccc2)n1 | NCc1cc[nH+]c(-c2ccccc2)n1 | 226.4 |
| hydroxymethyl | NCc1ccnc(CO)n1 | NCc1cc[nH+]c(CO)n1 | 226.5 |
| tert-butyl | CC(C)(C)c1nccc(CN)n1 | CC(C)(C)c1nc(CN)cc[nH+]1 | 228.4 |
| benzyl | NCc1ccnc(Cc2ccccc2)n1 | NCc1cc[nH+]c(Cc2ccccc2)n1 | 230.2 |
| dimethylamino | CN(C)c1nccc(CN)n1 | CN(C)c1nc(CN)cc[nH+]1 | 231.5 |